A distorted molecule: calculated positions (Å) and forces (eV/Å, ±0.009); atoms in the order of the SMILES, hydrogens last

## O=C(/C=C\CCO)CCO

Energy above the relaxed shape: 0.48 eV

22
positions, forces
O 0.46 0.03 -0.96 0.83 0.21 1.40
C 0.80 0.19 0.23 -2.64 -0.87 -0.44
C -0.11 -0.20 1.38 0.80 0.36 -1.48
C -1.44 -0.36 1.31 -0.49 -0.06 -1.21
C -2.31 -0.25 0.07 0.69 3.07 0.94
C -2.59 -1.54 -0.60 0.54 -1.35 0.54
O -1.39 -2.16 -1.04 -1.44 -1.57 0.47
C 2.07 0.81 0.64 0.96 1.14 -1.81
C 2.96 1.15 -0.60 -2.67 0.44 0.01
O 2.28 2.12 -1.44 2.56 0.56 1.52
H 0.39 -0.30 2.31 0.32 -0.05 0.84
H -1.94 -0.60 2.22 -0.27 -0.17 0.49
H -3.27 0.23 0.38 0.47 -0.42 -0.18
H -1.81 0.53 -0.62 -0.73 -1.34 0.64
H -3.20 -1.36 -1.45 -0.85 0.09 -0.80
H -3.14 -2.22 0.11 0.64 0.43 -0.74
H -0.75 -1.50 -1.18 1.06 1.28 -0.26
H 2.59 0.16 1.28 0.65 -0.98 0.91
H 1.87 1.71 1.22 -0.14 0.22 0.02
H 3.13 0.24 -1.15 0.23 -0.43 -0.27
H 3.86 1.57 -0.27 1.10 0.61 0.19
H 1.55 1.70 -1.82 -1.65 -1.17 -0.78